## Electron affinities of radicals, calculated (isolated molecules, 298.15 K, machine-learned potential, ±2 kJ/mol)

radical: anion | electron affinity (kJ/mol)
N#Cc1cc(Cc2ccccc2)ccc1C[O]: N#Cc1cc(Cc2ccccc2)ccc1C[O-] | 244
NC(=O)c1cc(C[O])ccc1C(F)(F)F: NC(=O)c1cc(C[O-])ccc1C(F)(F)F | 257
N#Cc1cc([NH])ccc1C(N)=O: N#Cc1cc([NH-])ccc1C(N)=O | 266
NC(=O)c1ccc(Cc2ccccc2)cc1[O]: NC(=O)c1ccc(Cc2ccccc2)cc1[O-] | 292
N#Cc1cc(N)ccc1C([NH])=O: N#Cc1cc(N)ccc1C([NH-])=O | 311
[NH]C(=O)c1ccc(Br)c(C2CC2)c1: [NH-]C(=O)c1ccc(Br)c(C2CC2)c1 | 312
[NH]C(=O)c1ccc(Cl)cc1Cc1ccccc1: [NH-]C(=O)c1ccc(Cl)cc1Cc1ccccc1 | 322
[NH]C(=O)c1cc(CO)ccc1C(F)(F)F: [NH-]C(=O)c1cc(CO)ccc1C(F)(F)F | 325
N#Cc1ccc([N+](=O)[O-])cc1[S]: N#Cc1ccc([N+](=O)[O-])cc1[S-] | 337
[NH]C(=O)c1ccc(Cc2ccccc2)cc1O: [NH-]C(=O)c1ccc(Cc2ccccc2)cc1O | 358
[NH]C(=O)c1ccc(Br)cc1C(N)=O: [NH-]C(=O)c1ccc(Br)cc1C(N)=O | 375
[NH]C(=O)c1cc(Br)ccc1C(N)=O: [NH-]C(=O)c1cc(Br)ccc1C(N)=O | 377